**Calculated conformers of N=C(Cc1ccccc1)c1cccs1 (gas phase, atoms numbered as in the SMILES, hydrogens last, ±0.1 kcal/mol)**

conformer: shape | relative energy (kcal/mol)
1: N1-C2-C3-C4 -1°; C2-C3-C4-C5 -92°; N1-C2-C10-C11 179° | 0.00
2: N1-C2-C3-C4 -111°; C2-C3-C4-C5 40°; N1-C2-C10-C11 180° | 0.98
3: N1-C2-C3-C4 0°; C2-C3-C4-C5 88°; N1-C2-C10-C11 0° | 1.29
4: N1-C2-C3-C4 -107°; C2-C3-C4-C5 50°; N1-C2-C10-C11 178° | 1.62
5: N1-C2-C3-C4 -104°; C2-C3-C4-C5 -117°; N1-C2-C10-C11 24° | 2.23